Geometry (computed, isolated molecules, Å, at the energy minimum):

27
C13H12N2
C 0.87 3.96 -0.53
C 0.80 2.96 1.66
H 1.26 5.03 1.30
H -0.89 -2.99 -2.44
C -1.25 -2.78 1.67
H 0.44 2.64 -2.17
H 0.32 0.87 1.71
H -1.51 -1.76 1.88
H -0.55 -0.94 -3.84
H 1.02 4.83 -1.16
C 0.19 -3.11 1.54
C -0.67 -3.04 0.30
C 1.00 4.08 0.85
C -0.49 -1.90 -0.62
N -0.13 0.28 -2.24
C 0.47 1.74 1.09
H 0.90 3.05 2.73
H 0.90 -2.31 1.66
N -0.18 -0.72 -0.08
H 0.53 -4.09 1.85
H -1.92 -3.53 2.07
H -0.93 -3.98 -0.18
C 0.34 1.62 -0.29
C -0.64 -2.04 -1.99
C 0.54 2.74 -1.10
C -0.45 -0.91 -2.76
C -0.01 0.32 -0.91
SMILES: c1ccc(-c2nccc(C3CC3)n2)cc1

30
C14H14N2
H -0.04 -0.77 4.87
C 1.52 -0.60 1.40
H 0.53 -2.34 -4.88
C -0.31 -1.37 -3.16
C 1.05 0.89 -4.03
H 1.74 -0.33 -5.66
C 0.91 -0.60 0.16
H -0.83 -2.25 -2.82
N -1.04 0.26 1.21
C -1.08 0.67 3.57
C -0.41 -0.19 -2.43
C -0.78 0.01 4.89
H -1.92 -0.95 -1.12
C 0.46 -1.42 -4.32
C -0.36 0.22 2.36
C 0.28 0.94 -2.88
H -1.61 -0.14 5.56
N 0.90 -0.19 2.51
H -0.81 2.22 5.14
H -1.82 0.79 -1.14
H 2.54 -0.93 1.52
H -2.09 0.99 3.38
C -0.30 1.40 4.64
H 0.20 1.87 -2.32
H 0.75 1.53 4.45
C 1.14 -0.29 -4.76
C -1.22 -0.12 -1.16
H 1.57 1.78 -4.37
H 1.43 -0.92 -0.73
C -0.41 -0.15 0.11
SMILES: c1ccc(Cc2ccnc(C3CC3)n2)cc1

25
C13H8N2O2
H -1.51 1.46 1.61
H -4.58 2.27 -1.27
C -2.93 1.10 -1.97
C 2.43 0.31 2.83
C 3.13 -3.40 -1.64
C -3.64 1.82 -1.01
N 0.64 0.42 1.19
H 3.75 -0.91 2.36
H 3.62 -4.16 -2.19
H 0.24 -1.39 -1.62
C 0.07 -0.00 0.05
C 1.78 -0.15 1.53
O 3.59 -0.29 3.09
C -1.21 0.63 -0.34
C -1.72 0.51 -1.63
H -3.31 1.01 -2.97
N 2.46 -1.08 0.87
O 1.94 1.13 3.55
C 2.57 -2.54 -1.00
C 1.89 -1.52 -0.26
H -3.68 2.50 1.03
C -3.13 1.94 0.28
C 0.68 -1.00 -0.71
C -1.92 1.36 0.62
H -1.17 -0.03 -2.39
SMILES: C#Cc1cc(-c2ccccc2)nc(C(=O)O)n1

23
C12H8N2O
H -4.59 0.67 -1.79
N 0.34 -1.36 1.09
C -1.22 0.76 -1.45
C 3.73 0.93 0.41
C -2.48 1.01 -1.98
H -2.58 1.62 -2.87
C -3.48 -0.33 -0.24
C 4.71 1.61 0.20
H 1.30 1.37 -0.61
C 0.24 -0.31 0.28
C -2.22 -0.58 0.28
C -3.61 0.47 -1.38
H 5.58 2.19 0.03
H -2.10 -1.21 1.16
N 2.66 -0.91 1.44
C 2.55 0.15 0.63
H -0.35 1.17 -1.94
H -4.36 -0.75 0.23
C -1.08 -0.04 -0.31
C 1.35 0.50 0.02
C 1.53 -1.60 1.62
H 2.51 -2.70 2.74
O 1.60 -2.66 2.43
SMILES: C#Cc1cc(-c2ccccc2)nc(O)n1